Enthalpies of isomers of C12H17BN2O5 (computed, isolated molecules, 298.15 K, machine-learned potential, ±0.013 eV):

isomer: ΔH relative to the lowest isomer listed (eV)
COC(=O)N(Cc1ccccn1)[C@@H]1C[C@@H](B(O)O)CO1: 0.000
COC(=O)N(Cc1ccccn1)[C@@H]1C[C@H](B(O)O)CO1: 0.041